**Vibrations (calculated, isolated molecules, harmonic)**

**CN(C)c1ccnc2c1CCCCC2, C12H18N2**

Vibrational wavenumbers, cm⁻¹: 74, 91, 123, 156, 167, 209, 252, 274, 300, 301, 323, 351, 372, 387, 435, 492, 502, 524, 537, 588, 654, 677, 792, 796, 813, 844, 844, 852, 905, 931, 975, 980, 984, 1025, 1054, 1078, 1093, 1113, 1120, 1125, 1165, 1180, 1196, 1208, 1219, 1236, 1258, 1279, 1281, 1301, 1310, 1356, 1372, 1380, 1380, 1391, 1400, 1445, 1459, 1472, 1482, 1487, 1490, 1493, 1500, 1503, 1506, 1514, 1520, 1533, 1608, 1627, 2966, 2972, 3013, 3017, 3019, 3026, 3028, 3064, 3069, 3075, 3084, 3087, 3109, 3114, 3136, 3166, 3168, 3219
Zero-point energy: 178.7 kcal/mol
Entropy at 298.15 K (vibrations below 60 cm^-1 counted as 60): 456.2 J/(mol K)
Rotational constants (GHz): 1.082, 0.584, 0.409

**CN(C)c1ccnc2ccc3cc(P(C)C)ccc3c12, C17H19N2P**

Vibrational wavenumbers, cm⁻¹: 27, 47, 63, 100, 110, 136, 148, 163, 192, 194, 219, 220, 223, 238, 281, 288, 321, 323, 345, 363, 399, 415, 428, 486, 514, 524, 538, 542, 549, 594, 610, 676, 688, 700, 722, 746, 771, 798, 818, 824, 834, 847, 864, 884, 898, 914, 928, 934, 968, 978, 993, 1006, 1014, 1042, 1081, 1106, 1122, 1134, 1160, 1176, 1179, 1197, 1218, 1238, 1258, 1289, 1314, 1315, 1329, 1333, 1361, 1373, 1395, 1404, 1446, 1459, 1465, 1467, 1476, 1477, 1479, 1487, 1492, 1505, 1511, 1520, 1530, 1554, 1609, 1614, 1638, 1665, 2972, 2989, 3029, 3030, 3086, 3087, 3115, 3116, 3129, 3130, 3137, 3161, 3162, 3165, 3169, 3180, 3212, 3227, 3231
Zero-point energy: 201.8 kcal/mol
Entropy at 298.15 K (vibrations below 60 cm^-1 counted as 60): 574.6 J/(mol K)
Rotational constants (GHz): 0.604, 0.186, 0.152

**CN(C)c1ccnc2ccccc12, C11H12N2**

Vibrational wavenumbers, cm⁻¹: 85, 106, 162, 170, 207, 244, 306, 322, 345, 376, 453, 476, 492, 500, 543, 585, 614, 676, 706, 782, 802, 824, 848, 850, 889, 960, 976, 985, 1003, 1036, 1066, 1081, 1107, 1126, 1157, 1170, 1179, 1222, 1230, 1256, 1282, 1328, 1369, 1400, 1428, 1446, 1458, 1475, 1494, 1498, 1508, 1512, 1530, 1551, 1615, 1630, 1662, 2970, 2981, 3087, 3088, 3138, 3157, 3163, 3184, 3196, 3209, 3213, 3219
Zero-point energy: 131.1 kcal/mol
Entropy at 298.15 K (vibrations below 60 cm^-1 counted as 60): 419.9 J/(mol K)
Rotational constants (GHz): 1.357, 0.720, 0.495

**CN(C)c1ccncc1CCC[C@@H]1N[C@@H]2CSC[C@H]12, C15H23N3S**

Vibrational wavenumbers, cm⁻¹: 20, 26, 43, 58, 84, 96, 124, 146, 170, 187, 195, 236, 262, 279, 299, 308, 326, 344, 347, 381, 427, 457, 493, 500, 549, 565, 592, 607, 645, 657, 720, 730, 735, 750, 790, 800, 839, 845, 850, 862, 876, 916, 942, 965, 977, 988, 991, 1017, 1025, 1060, 1063, 1072, 1075, 1084, 1096, 1123, 1133, 1142, 1145, 1170, 1181, 1192, 1210, 1220, 1226, 1234, 1243, 1253, 1265, 1266, 1271, 1288, 1317, 1326, 1341, 1346, 1354, 1357, 1362, 1390, 1393, 1422, 1443, 1445, 1464, 1471, 1482, 1487, 1494, 1502, 1504, 1510, 1517, 1526, 1538, 1605, 1634, 2970, 2975, 2999, 3028, 3033, 3038, 3042, 3048, 3054, 3068, 3077, 3078, 3083, 3095, 3102, 3104, 3123, 3128, 3151, 3155, 3169, 3210, 3544
Zero-point energy: 229.5 kcal/mol
Entropy at 298.15 K (vibrations below 60 cm^-1 counted as 60): 574.9 J/(mol K)
Rotational constants (GHz): 0.705, 0.184, 0.161

**CN(C)c1ccncc1CCC[C@@H]1N[C@H]2CSC[C@@H]12, C15H23N3S**

Vibrational wavenumbers, cm⁻¹: 38, 45, 55, 79, 96, 102, 124, 147, 170, 184, 191, 242, 254, 293, 309, 318, 322, 350, 364, 380, 405, 460, 469, 517, 533, 538, 588, 597, 614, 692, 720, 732, 747, 779, 802, 818, 847, 848, 862, 871, 883, 897, 928, 952, 979, 985, 992, 1016, 1037, 1045, 1056, 1070, 1073, 1080, 1090, 1124, 1130, 1136, 1168, 1173, 1178, 1182, 1208, 1209, 1220, 1234, 1239, 1251, 1267, 1269, 1286, 1288, 1313, 1327, 1331, 1341, 1359, 1368, 1371, 1388, 1392, 1425, 1442, 1447, 1468, 1473, 1478, 1483, 1491, 1495, 1496, 1507, 1514, 1527, 1538, 1602, 1631, 2968, 2976, 3020, 3029, 3037, 3043, 3053, 3059, 3060, 3076, 3077, 3080, 3083, 3086, 3108, 3109, 3132, 3142, 3149, 3150, 3172, 3215, 3510
Zero-point energy: 229.7 kcal/mol
Entropy at 298.15 K (vibrations below 60 cm^-1 counted as 60): 568.3 J/(mol K)
Rotational constants (GHz): 0.461, 0.300, 0.277

**CN(C)c1ccncc1NN, C7H12N4**

Vibrational wavenumbers, cm⁻¹: 89, 121, 135, 182, 233, 246, 280, 307, 331, 365, 378, 392, 491, 520, 566, 602, 626, 725, 779, 781, 839, 875, 914, 953, 967, 974, 1079, 1087, 1125, 1145, 1186, 1188, 1216, 1231, 1285, 1294, 1330, 1348, 1364, 1444, 1447, 1473, 1490, 1495, 1510, 1513, 1529, 1546, 1616, 1637, 1690, 2976, 2986, 3088, 3090, 3138, 3151, 3176, 3180, 3214, 3443, 3543, 3565
Zero-point energy: 123.6 kcal/mol
Entropy at 298.15 K (vibrations below 60 cm^-1 counted as 60): 413.5 J/(mol K)
Rotational constants (GHz): 1.373, 1.097, 0.665